Computed conformers of COc1cc(CCO)[nH]n1 (gas phase, atoms numbered as in the SMILES, hydrogens last, from a machine-learned potential, ±0.1 kcal/mol)

conformer: shape, relative energy (kcal/mol)
- 1: C1-O2-C3-C4 -179°; C4-C5-C6-C7 -130°; C5-C6-C7-O8 -67°; C6-C7-O8-H19 178°; hydrogen bond N9-H···O8 2.24 Å, 0.00
- 2: C1-O2-C3-C4 -178°; C4-C5-C6-C7 -92°; C5-C6-C7-O8 -60°; C6-C7-O8-H19 70°, 0.77
- 3: C1-O2-C3-C4 -180°; C4-C5-C6-C7 -79°; C5-C6-C7-O8 -178°; C6-C7-O8-H19 -178°, 2.32
- 4: C1-O2-C3-C4 -1°; C4-C5-C6-C7 132°; C5-C6-C7-O8 67°; C6-C7-O8-H19 -177°; hydrogen bond N9-H···O8 2.24 Å, 2.76
- 5: C1-O2-C3-C4 180°; C4-C5-C6-C7 -64°; C5-C6-C7-O8 70°; C6-C7-O8-H19 -170°, 2.95